**Enthalpies of isomers of C4H8N2O2 (calculated, gas phase, 298.15 K, ±0.8 kJ/mol)**

{"isomer": "C1N[C@H]2OCO[C@H]2N1", "enthalpy_above_the_lowest_of_these_kj_per_mol": 0}
{"isomer": "C1N[C@H]2OCO[C@@H]2N1", "enthalpy_above_the_lowest_of_these_kj_per_mol": 122}